## Conformers (calculated, gas phase, atoms numbered as in the SMILES, hydrogens last, from a machine-learned potential, ±0.1 kcal/mol)

### NN[C@@H]1CCc2ccccc21

conformer	shape	ΔE (kcal/mol)
1	H12-N1-N2-C3 29°; N1-N2-C3-C4 72°	0.00
2	H12-N1-N2-C3 84°; N1-N2-C3-C4 -63°	0.72
3	H12-N1-N2-C3 82°; N1-N2-C3-C4 67°	0.89
4	H12-N1-N2-C3 85°; N1-N2-C3-C4 -75°	1.32
5	H12-N1-N2-C3 91°; N1-N2-C3-C4 -164°	1.95

### NN[C@@H]1CCc2ccccc2[C@@H]1F

conformer	shape	ΔE (kcal/mol)
1	H14-N1-N2-C3 -150°; N1-N2-C3-C4 -60°	0.00
2	H14-N1-N2-C3 -37°; N1-N2-C3-C4 -177°	0.55
3	H14-N1-N2-C3 -85°; N1-N2-C3-C4 -62°	0.58
4	H14-N1-N2-C3 159°; N1-N2-C3-C4 -155°	1.32
5	H14-N1-N2-C3 -151°; N1-N2-C3-C4 -170°	1.71

### NN[C@@H]1CN(B(O)O)c2c1c[nH]c2S(=O)(=O)Nc1nnon1

conformer	shape	ΔE (kcal/mol)
1	H23-N1-N2-C3 87°; N1-N2-C3-C4 65°; C4-N5-B6-O7 173°; N5-B6-O7-H29 -21°; N5-B6-O8-H30 177°; hydrogen bond O7-H···O16 1.85 Å	0.00
2	H23-N1-N2-C3 89°; N1-N2-C3-C4 -61°; C4-N5-B6-O7 166°; N5-B6-O7-H29 167°; N5-B6-O8-H30 172°; hydrogen bond N17-H···O7 2.04 Å	4.42
3	H23-N1-N2-C3 87°; N1-N2-C3-C4 -179°; C4-N5-B6-O7 -15°; N5-B6-O7-H29 -10°; N5-B6-O8-H30 176°; hydrogen bond N17-H···O8 2.01 Å	4.82
4	H23-N1-N2-C3 83°; N1-N2-C3-C4 180°; C4-N5-B6-O7 167°; N5-B6-O7-H29 166°; N5-B6-O8-H30 171°; hydrogen bond N17-H···O7 2.03 Å	5.66
5	H23-N1-N2-C3 156°; N1-N2-C3-C4 -69°; C4-N5-B6-O7 147°; N5-B6-O7-H29 -18°; N5-B6-O8-H30 -13°	9.46

### NN[C@@H]1CN(C(=O)S)C[C@H]2CCCC[C@H]21

conformer	shape	ΔE (kcal/mol)
1	H16-N1-N2-C3 31°; N1-N2-C3-C4 -65°; C4-N5-C6-O7 -5°; N5-C6-S8-H22 178°; C9 on C10 equatorial; C3 on C15 axial	0.00
2	H16-N1-N2-C3 31°; N1-N2-C3-C4 -141°; C4-N5-C6-O7 171°; N5-C6-S8-H22 -179°; C9 on C10 equatorial; C3 on C15 axial	1.91
3	H16-N1-N2-C3 87°; N1-N2-C3-C4 -69°; C4-N5-C6-O7 -1°; N5-C6-S8-H22 -179°; C9 on C10 axial; C3 on C15 equatorial	2.77
4	H16-N1-N2-C3 -84°; N1-N2-C3-C4 -63°; C4-N5-C6-O7 172°; N5-C6-S8-H22 -178°; C9 on C10 axial; C3 on C15 equatorial	2.88
5	H16-N1-N2-C3 -85°; N1-N2-C3-C4 -61°; C4-N5-C6-O7 1°; N5-C6-S8-H22 -179°; C9 on C10 axial; C3 on C15 equatorial	3.43

### NN[C@@H]1CN1/C=C\c1ccccc1

conformer	shape	ΔE (kcal/mol)
1	H14-N1-N2-C3 -91°; N1-N2-C3-C4 44°; C4-N5-C6-C7 131°; C6-C7-C8-C9 -150°	0.00
2	H14-N1-N2-C3 -32°; N1-N2-C3-C4 153°; C4-N5-C6-C7 155°; C6-C7-C8-C9 25°	1.71
3	H14-N1-N2-C3 160°; N1-N2-C3-C4 161°; C4-N5-C6-C7 160°; C6-C7-C8-C9 25°	2.56
4	H14-N1-N2-C3 -85°; N1-N2-C3-C4 163°; C4-N5-C6-C7 -154°; C6-C7-C8-C9 163°	3.22

### NN[C@@H]1CN[C@@H](F)[C@@H]2CC[C@H]21

conformer	shape	ΔE (kcal/mol)
1	H12-N1-N2-C3 94°; N1-N2-C3-C4 -61°	0.00
2	H12-N1-N2-C3 31°; N1-N2-C3-C4 -177°	0.37
3	H12-N1-N2-C3 88°; N1-N2-C3-C4 -76°; N2 on C3 equatorial; F7 on C6 equatorial; C9 on C8 equatorial; C10 on C11 equatorial	0.66
4	H12-N1-N2-C3 -95°; N1-N2-C3-C4 60°	1.04
5	H12-N1-N2-C3 -159°; N1-N2-C3-C4 178°	1.05